Computed positions (Å), relaxed molecules. Atoms in the order of the SMILES, hydrogens last

C=C[C@@H](OC(=O)CBr)C(C)C

atom,x (Å),y (Å),z (Å)
C1,1.362,0.536,2.441
C2,0.775,-0.331,1.620
C3,0.048,0.079,0.380
O4,0.809,-0.397,-0.765
C5,1.752,0.428,-1.230
O6,2.018,1.511,-0.777
C7,2.452,-0.174,-2.419
Br8,1.287,-0.083,-3.969
C9,-1.344,-0.526,0.250
C10,-1.997,-0.103,-1.060
C11,-2.201,-0.111,1.439
H12,1.882,0.207,3.329
H13,1.342,1.598,2.234
H14,0.816,-1.397,1.819
H15,-0.004,1.166,0.319
H16,3.338,0.402,-2.652
H17,2.678,-1.223,-2.261
H18,-1.228,-1.614,0.255
H19,-1.408,-0.409,-1.921
H20,-2.111,0.982,-1.091
H21,-2.989,-0.545,-1.147
H22,-1.779,-0.444,2.385
H23,-3.202,-0.529,1.344
H24,-2.296,0.976,1.479

F[C@@H]1O[C@H]1CCl

atom,x (Å),y (Å),z (Å)
F1,-2.067,1.405,-0.186
C2,-1.067,0.590,-0.577
O3,-1.298,-0.763,-0.377
C4,-0.289,-0.103,0.431
C5,1.113,-0.554,0.172
Cl6,2.248,0.634,0.861
H7,-0.678,0.886,-1.543
H8,-0.578,0.042,1.465
H9,1.306,-0.628,-0.893
H10,1.312,-1.510,0.646

O=C(O)CC[C@@H](O)[C@@H](O)F

atom,x (Å),y (Å),z (Å)
O1,0.213,-1.137,2.078
C2,0.667,-1.795,1.173
O3,0.882,-3.115,1.287
C4,1.081,-1.279,-0.177
C5,0.879,0.221,-0.341
C6,-0.549,0.602,-0.687
O7,-1.506,0.097,0.227
C8,-0.733,2.111,-0.800
O9,-2.053,2.440,-0.931
F10,-0.215,2.696,0.354
H11,0.596,-3.366,2.174
H12,2.132,-1.545,-0.298
H13,0.536,-1.850,-0.931
H14,1.179,0.735,0.570
H15,1.526,0.582,-1.141
H16,-0.817,0.183,-1.661
H17,-1.094,0.050,1.099
H18,-0.185,2.538,-1.638
H19,-2.536,1.832,-0.356

CP(C)CCC(N)=O

atom,x (Å),y (Å),z (Å)
C1,1.567,0.415,-0.762
P2,-0.131,0.342,-1.459
C3,0.126,-1.008,-2.676
C4,-1.008,-0.640,-0.163
C5,-1.326,0.162,1.095
C6,-0.125,0.281,2.013
N7,0.038,1.493,2.609
O8,0.638,-0.644,2.214
H9,1.898,-0.554,-0.389
H10,2.244,0.753,-1.547
H11,1.616,1.136,0.052
H12,0.765,-0.652,-3.483
H13,0.592,-1.881,-2.215
H14,-0.830,-1.303,-3.108
H15,-0.428,-1.523,0.111
H16,-1.940,-0.978,-0.620
H17,-1.716,1.149,0.837
H18,-2.095,-0.349,1.677
H19,0.750,1.583,3.312
H20,-0.639,2.223,2.503